## Computed enthalpies of homolysis (isolated molecules, 298.15 K, ±0.5 kcal/mol)

### COCOC(=N)CB(O)O

bond,radicals formed,enthalpy of homolysis (kcal/mol)
C-O,[CH3] + N=C(CB(O)O)OC[O],82.5
C-O,C[O] + [CH2]OC(=N)CB(O)O,89.4
C-O,[CH2]OC + N=C([O])CB(O)O,79.8
C-O,COC[O] + N=[C]CB(O)O,93.5
C-C,COCO[C]=N + [CH2]B(O)O,93.6
C-B,[CH2]C(=N)OCOC + O[B]O,101.6
B-O,COCOC(=N)C[B]O + [OH],152.4
C-H,[CH2]OCOC(=N)CB(O)O + [H],97.5
C-H,CO[CH]OC(=N)CB(O)O + [H],96.0
N-H,COCOC(=[N])CB(O)O + [H],98.6
C-H,COCOC(=N)[CH]B(O)O + [H],89.1
O-H,COCOC(=N)CB([O])O + [H],118.0

### C=CCC1=CCC1

bond,radicals formed,enthalpy of homolysis (kcal/mol)
C-C,[CH]=C + [CH2]C1=CCC1,85.4
C-C,[CH2]C=C + [C]1=CCC1,89.0
C-H,[CH]=CCC1=CCC1 + [H],111.2
C-H,C=[C]CC1=CCC1 + [H],108.1
C-H,C=C[CH]C1=CCC1 + [H],76.3
C-H,C=CCC1=[C]CC1 + [H],111.5
C-H,C=CCC1=C[CH]C1 + [H],91.3
C-H,C=CCC1=CC[CH]1 + [H],91.6

### NCCCCCc1ccccc1

bond,radicals formed,enthalpy of homolysis (kcal/mol)
C-N,[NH2] + [CH2]CCCCc1ccccc1,85.4
C-C,[CH2]N + [CH2]CCCc1ccccc1,81.6
C-C,[CH2]CN + [CH2]CCc1ccccc1,89.2
C-C,[CH2]CCN + [CH2]Cc1ccccc1,89.4
C-C,[CH2]CCCN + [CH2]c1ccccc1,77.4
C-C,[CH2]CCCCN + [c]1ccccc1,102.8
N-H,[NH]CCCCCc1ccccc1 + [H],99.2
C-H,N[CH]CCCCc1ccccc1 + [H],92.1
C-H,NC[CH]CCCc1ccccc1 + [H],99.4
C-H,NCC[CH]CCc1ccccc1 + [H],99.0
C-H,NCCC[CH]Cc1ccccc1 + [H],99.5
C-H,NCCCC[CH]c1ccccc1 + [H],88.3
C-H,NCCCCCc1[c]cccc1 + [H],112.5
C-H,NCCCCCc1c[c]ccc1 + [H],112.4
C-H,NCCCCCc1cc[c]cc1 + [H],112.9

### C=Cc1cc(F)ccc1N

bond,radicals formed,enthalpy of homolysis (kcal/mol)
C-C,[CH]=C + Nc1[c]cc(F)cc1,116.4
C-F,C=Cc1c[c]ccc1N + [F],126.3
C-N,C=Cc1[c]ccc(F)c1 + [NH2],103.2
C-H,[CH]=Cc1cc(F)ccc1N + [H],111.5
C-H,C=[C]c1cc(F)ccc1N + [H],100.9
C-H,C=Cc1[c]c(F)ccc1N + [H],115.0
C-H,C=Cc1cc(F)[c]cc1N + [H],115.2
C-H,C=Cc1cc(F)c[c]c1N + [H],113.4
N-H,C=Cc1cc(F)ccc1[NH] + [H],88.7

### N#Cc1cccc(CN)n1

bond,radicals formed,enthalpy of homolysis (kcal/mol)
C-C,[C]#N + NCc1ccc[c]n1,126.2
C-C,N#Cc1ccc[c]n1 + [CH2]N,93.7
C-N,[CH2]c1cccc(C#N)n1 + [NH2],75.4
C-H,N#Cc1[c]ccc(CN)n1 + [H],114.8
C-H,N#Cc1c[c]cc(CN)n1 + [H],112.5
C-H,N#Cc1cc[c]c(CN)n1 + [H],113.7
C-H,N#Cc1cccc([CH]N)n1 + [H],75.6
N-H,N#Cc1cccc(C[NH])n1 + [H],99.6

### CC(=O)OC1CCC(C2CC2)C1

bond,radicals formed,enthalpy of homolysis (kcal/mol)
C-C,[CH3] + O=[C]OC1CCC(C2CC2)C1,93.3
C-O,C[C]=O + [O]C1CCC(C2CC2)C1,99.4
C-O,CC([O])=O + [CH]1CCC(C2CC2)C1,88.3
C-C,CC(=O)OC1C[CH]CC1 + [CH]1CC1,95.5
C-H,[CH2]C(=O)OC1CCC(C2CC2)C1 + [H],98.4
C-H,CC(=O)O[C]1CCC(C2CC2)C1 + [H],98.6
C-H,CC(=O)OC1[CH]CC(C2CC2)C1 + [H],96.8
C-H,CC(=O)OC1C[CH]C(C2CC2)C1 + [H],96.9
C-H,CC(=O)OC1CC[C](C2CC2)C1 + [H],93.2
C-H,CC(=O)OC1CCC([C]2CC2)C1 + [H],106.3
C-H,CC(=O)OC1CCC(C2[CH]C2)C1 + [H],108.9
C-H,CC(=O)OC1[CH]C(C2CC2)CC1 + [H],97.7

### C=Cc1cccc([N+](=O)[O-])n1

bond,radicals formed,enthalpy of homolysis (kcal/mol)
C-C,[CH]=C + O=[N+]([O-])c1ccc[c]n1,114.7
C-H,[CH]=Cc1cccc([N+](=O)[O-])n1 + [H],111.8
C-H,C=[C]c1cccc([N+](=O)[O-])n1 + [H],106.9
C-H,C=Cc1[c]ccc([N+](=O)[O-])n1 + [H],114.1
C-H,C=Cc1c[c]cc([N+](=O)[O-])n1 + [H],113.1
C-H,C=Cc1cc[c]c([N+](=O)[O-])n1 + [H],115.7
C-N,C=Cc1ccc[c]n1 + O=[N+][O-],66.3